**Calculated reaction enthalpies from bond strengths (isolated molecules, 298.15 K, bond dissociation enthalpies in kcal/mol, ±0.4 kcal/mol)**

CC(=O)C=NN + N (ammonia) → CC(N)=O (acetamide) + C=NN; broken C-C in CC(=O)C=NN 89.7, N-H in N (ammonia) 107.2; formed C-N in CC(N)=O (acetamide) 98.0, C-H in C=NN 101.4; ΔH 196.9 - 199.4 = -2.5 kcal/mol